Geometry (computed, gas phase, Å, at the energy minimum):

31
C14H15NO
C -3.008 -0.629 0.092
C -3.388 1.566 1.234
H 3.435 0.772 2.472
H -3.644 -1.045 -0.691
C 1.538 0.032 1.809
C 0.108 -2.204 -1.604
H -3.449 2.645 1.215
H -0.399 -2.984 -3.500
C 0.837 0.731 -0.382
H 4.602 2.448 1.207
C 1.996 1.478 -0.516
H 1.338 -0.527 2.712
C 2.945 1.501 0.509
H 1.359 -3.216 -2.975
C -1.215 -1.693 -1.285
C 2.702 0.764 1.676
C -0.652 -0.779 0.986
H 0.114 0.720 -1.185
H -3.533 1.072 2.185
H 2.174 2.045 -1.421
C 0.373 -2.835 -2.756
C 0.592 -0.004 0.780
H -2.979 1.387 -0.810
O -0.968 -1.186 2.092
C -1.582 -1.047 -0.163
H -3.324 -1.044 1.050
N 4.136 2.193 0.353
H 0.898 -2.074 -0.875
H -1.986 -1.897 -2.022
H 4.117 2.942 -0.316
C -3.137 0.867 0.129
SMILES: C=C/C=C(/CC=C)C(=O)c1ccc(N)cc1

20
C6H10N2S2
N -0.799 -2.856 -0.780
C -0.671 -0.531 -0.180
H 0.175 -3.071 -0.605
S 0.497 3.247 0.018
H 0.511 1.399 -2.523
H -2.343 -1.825 0.113
H 2.805 2.551 0.164
C 2.084 2.994 0.846
H 1.960 2.361 1.721
H -0.671 0.755 1.594
C 0.070 1.590 -0.348
N -0.295 -0.281 -1.474
H -0.353 -0.978 -2.196
H 2.436 3.975 1.160
S -0.829 -2.184 1.930
H -1.318 -3.716 -0.664
C -1.255 -1.862 0.171
C 0.160 0.999 -1.589
H -1.703 -3.185 2.095
C -0.460 0.616 0.548
SMILES: CSc1c[nH]c([C@@H](N)S)c1

15
C4H8O3
H -0.085 -1.499 -0.442
H 1.656 -0.791 0.824
H -1.430 0.677 3.234
O 1.697 -0.522 -0.099
C 0.363 -0.508 -0.572
H 0.869 0.817 -2.178
C 0.412 -0.163 -2.042
C -0.475 0.503 0.201
O -1.469 0.931 2.303
H -1.488 0.568 -0.196
O 0.114 -0.645 2.238
H 1.010 -0.897 -2.576
H -0.029 1.496 0.109
C -0.556 0.179 1.664
H -0.590 -0.147 -2.470
SMILES: C[C@@H](O)CC(=O)O

15
C7H6Br2
H -0.457 2.096 0.337
C -0.770 0.839 -1.372
H 0.088 1.168 2.548
Br -1.481 2.242 -2.416
Br 2.507 0.857 2.121
H 0.693 -2.011 0.754
C 0.162 0.066 0.701
C 0.618 0.338 2.093
C 0.276 -1.211 0.156
H -0.980 -0.609 -2.940
H -0.047 -2.449 -1.565
C -0.135 -1.456 -1.147
C -0.367 1.099 -0.071
C -0.661 -0.430 -1.925
H 0.554 -0.539 2.727
SMILES: BrCc1cccc(Br)c1

18
C6H4F3N3O2
N 0.731 -1.212 1.466
C 2.598 0.586 2.210
C -1.606 1.193 -2.342
H -1.765 -2.461 -0.203
C -0.889 -0.511 -0.558
F 3.363 -0.463 1.968
C 0.796 -0.065 0.820
H -2.327 1.312 -3.144
F 1.967 0.406 3.356
H -1.722 1.985 -1.603
H -0.589 1.271 -2.724
C -1.012 -1.746 0.089
O 1.735 0.849 1.177
N 0.036 0.357 -0.189
F 3.367 1.654 2.314
C -1.810 -0.141 -1.695
O -2.664 -0.932 -2.027
N -0.209 -2.082 1.085
SMILES: CC(=O)c1cnnc(OC(F)(F)F)n1